Enthalpies of isomers, calculated (gas phase, 298.15 K)

C10H18N2O2 (±0.6 kcal/mol)

isomer	enthalpy above the lowest of these (kcal/mol)
CC(C)(C)[C@H]1CCN(C(N)=O)C(=O)C1	0.0
C=C[C@H](OC/C=C\NC(C)=O)N(C)C	69.4

C18H25NO4S (±1 kcal/mol)

isomer	enthalpy above the lowest of these (kcal/mol)
CC(C)c1cccc(S(N)(=O)=O)c1C(=O)O[C@H]1CC[C@@H]2CCC[C@@H]21	0.0
CO[C@]1(C#N)C[C@H](CCO)CCC[C@@H](S(=O)(=O)c2ccccc2)C1	43.0
N#C[C@H]1[C@H]2CS[C@@H](C[C@@H](O)C(=O)O[C@H]3CCC[C@@H]4CCC[C@H]43)O[C@@H]12	37.3

C11H9N3O3 (±0.7 kcal/mol)

isomer	enthalpy above the lowest of these (kcal/mol)
NC(=O)n1ccnc1OC(=O)c1ccccc1	0.0
N#Cc1ccc(/C=N/OC(=O)CC(N)=O)cc1	38.4
O=[N+]([O-])c1ccc([C@H](O)c2cncnc2)cc1	86.5

C5H6ClN (±0.17 kcal/mol)

isomer	enthalpy above the lowest of these (kcal/mol)
N#C/C=C\CCCl	0.0
N#C/C=C/CCCl	0.9

C7H12N2O3 (±0.5 kcal/mol)

isomer	enthalpy above the lowest of these (kcal/mol)
COCCC(=O)/N=C\NC(C)=O	25.3
CC(C)(C)CC(=O)/N=C\[N+](=O)[O-]	93.8
O=C(CC1CCC1)NC[N+](=O)[O-]	91.0
CN(CC1CC1)C(=O)C[N+](=O)[O-]	104.2
CC(=O)CN(C)C(=O)CC(N)=O	3.5
CC(=O)CNC(=O)CNC(C)=O	0.0
CC(=O)CC(=O)N(C)CC(N)=O	4.5
CC(=O)N/C=N\C(=O)CCCO	12.8

C4H10N2OSi (±0.18 kcal/mol)

isomer	enthalpy above the lowest of these (kcal/mol)
CC(=O)N/C=N/C[SiH3]	0.0
CC(=O)N/C=N\C[SiH3]	1.3

C12H18F3N7O (±0.3 kcal/mol)

isomer	enthalpy above the lowest of these (kcal/mol)
NN[C@H]1CC[C@](/C=N/c2ccnnn2)(NO)C[C@@H](C(F)(F)F)C1	0.0
NN[C@H]1CC[C@](/C=N\c2ccnnn2)(NO)C[C@H](C(F)(F)F)C1	5.1
NN[C@H]1CC[C@](/C=N/c2ccnnn2)(NO)C[C@H](C(F)(F)F)C1	3.1
NN[C@H]1CC[C@](/C=N\c2ccnnn2)(NO)C[C@@H](C(F)(F)F)C1	2.0

C12H24N2O (±0.2 kcal/mol)

isomer	enthalpy above the lowest of these (kcal/mol)
CC(=O)N[C@H]1CCCCC[C@H](N(C)C)C1	0.0
CC(=O)N[C@H]1CCCCC[C@@H](N(C)C)C1	0.6